Bond dissociation enthalpies, calculated (isolated molecules, 298.15 K, ±0.5 kcal/mol):

CC(=O)OC1CCCC(C(C)=O)C1:

bond	radicals formed	bond dissociation enthalpy (kcal/mol)
C-C	CC(=O)OC1C[CH]CCC1 + acetyl radical (C[C]=O)	82.8
C-C	CC(=O)OC1CCCC([C]=O)C1 + methyl radical ([CH3])	84.9
C-H	CC(=O)OC1CCC[C](C(C)=O)C1 + hydrogen atom ([H])	89.3
C-O	CC([O])=O + CC(=O)C1C[CH]CCC1	91.2
C-C	methyl radical ([CH3]) + CC(=O)C1CCCC(O[C]=O)C1	94.3
C-H	[CH2]C(=O)C1CCCC(OC(C)=O)C1 + hydrogen atom ([H])	96.4
C-H	[CH2]C(=O)OC1CCCC(C(C)=O)C1 + hydrogen atom ([H])	98.5
C-H	CC(=O)O[C]1CCCC(C(C)=O)C1 + hydrogen atom ([H])	99.3
C-H	CC(=O)OC1C[CH]CC(C(C)=O)C1 + hydrogen atom ([H])	99.3
C-H	CC(=O)OC1CC[CH]C(C(C)=O)C1 + hydrogen atom ([H])	99.5
C-H	CC(=O)OC1[CH]C(C(C)=O)CCC1 + hydrogen atom ([H])	100.2
C-H	CC(=O)OC1[CH]CCC(C(C)=O)C1 + hydrogen atom ([H])	100.5
C-O	acetyl radical (C[C]=O) + CC(=O)C1CCCC([O])C1	101.4

O=C(O)CP(=O)(O)O:

bond	radicals formed	bond dissociation enthalpy (kcal/mol)
C-P	[CH2]C(=O)O + O=[P](O)O	88.7
C-C	O=[C]O + [CH2]P(=O)(O)O	93.3
C-H	O=C(O)[CH]P(=O)(O)O + hydrogen atom ([H])	97.8
C-O	O=[C]CP(=O)(O)O + hydroxyl radical ([OH])	111.4
O-H	[O]C(=O)CP(=O)(O)O + hydrogen atom ([H])	112.6
O-H	[O]P(=O)(O)CC(=O)O + hydrogen atom ([H])	116.1
O-P	O=C(O)C[P](=O)O + hydroxyl radical ([OH])	123.2

CC(C#N)C(N)=O:

bond	radicals formed	bond dissociation enthalpy (kcal/mol)
C-C	C[CH]C#N + N[C]=O	77.8
C-C	methyl radical ([CH3]) + N#C[CH]C(N)=O	80.9
C-H	C[C](C#N)C(N)=O + hydrogen atom ([H])	86.9
C-N	CC([C]=O)C#N + amino radical ([NH2])	102.5
C-H	[CH2]C(C#N)C(N)=O + hydrogen atom ([H])	103.3
C-C	C[CH]C(N)=O + [C]#N	112.8
N-H	CC(C#N)C([NH])=O + hydrogen atom ([H])	114.9

C#CCNS(=O)(=O)CC(C)C:

bond	radicals formed	bond dissociation enthalpy (kcal/mol)
N-S	C#CC[NH] + CC(C)C[S](=O)=O	73.4
C-S	C#CCN[S](=O)=O + [CH2]C(C)C	74.5
C-N	C#C[CH2] + CC(C)CS([NH])(=O)=O	74.8
C-H	C#C[CH]NS(=O)(=O)CC(C)C + hydrogen atom ([H])	83.9
C-C	C#CCNS(=O)(=O)C[CH]C + methyl radical ([CH3])	86.9
C-C	C#CCNS([CH2])(=O)=O + isopropyl radical (C[CH]C)	89.9
C-H	C#CCNS(=O)(=O)C[C](C)C + hydrogen atom ([H])	94.5
C-H	C#CCNS(=O)(=O)[CH]C(C)C + hydrogen atom ([H])	98.8
N-H	C#CC[N]S(=O)(=O)CC(C)C + hydrogen atom ([H])	101.3
C-H	C#CCNS(=O)(=O)CC([CH2])C + hydrogen atom ([H])	102.0
C-C	[C]#C + [CH2]NS(=O)(=O)CC(C)C	117.9
C-H	[C]#CCNS(=O)(=O)CC(C)C + hydrogen atom ([H])	133.5

C#CC(=CC(=O)OC)C1CC1:

bond	radicals formed	bond dissociation enthalpy (kcal/mol)
C-O	C#CC(=CC([O])=O)C1CC1 + methyl radical ([CH3])	87.4
C-H	C#CC(=CC(=O)OC)[C]1CC1 + hydrogen atom ([H])	97.1
C-O	C#CC(=C[C]=O)C1CC1 + methoxy radical (C[O])	98.7
C-H	C#CC(=CC(=O)O[CH2])C1CC1 + hydrogen atom ([H])	98.7
C-C	C#C[C]=CC(=O)OC + [CH]1CC1	103.3
C-C	[CH]=C(C#C)C1CC1 + CO[C]=O	107.2
C-H	C#CC(=CC(=O)OC)C1[CH]C1 + hydrogen atom ([H])	108.8
C-H	C#CC(=[C]C(=O)OC)C1CC1 + hydrogen atom ([H])	113.2
C-H	[C]#CC(=CC(=O)OC)C1CC1 + hydrogen atom ([H])	131.1
C-C	[C]#C + COC(=O)C=[C]C1CC1	134.6

CC=NCc1ccc([N+](=O)[O-])cc1:

bond	radicals formed	bond dissociation enthalpy (kcal/mol)
C-N	CC=[N] + [CH2]c1ccc([N+](=O)[O-])cc1	62.0
C-N	CC=NCc1cc[c]cc1 + O=[N+][O-]	74.5
C-H	CC=N[CH]c1ccc([N+](=O)[O-])cc1 + hydrogen atom ([H])	77.2
C-H	[CH2]C=NCc1ccc([N+](=O)[O-])cc1 + hydrogen atom ([H])	91.3
C-C	methyl radical ([CH3]) + [CH]=NCc1ccc([N+](=O)[O-])cc1	92.0
C-C	[CH2]N=CC + O=[N+]([O-])c1cc[c]cc1	92.0
C-H	C[C]=NCc1ccc([N+](=O)[O-])cc1 + hydrogen atom ([H])	97.3
C-H	CC=NCc1[c]cc([N+](=O)[O-])cc1 + hydrogen atom ([H])	113.2
C-H	CC=NCc1c[c]c([N+](=O)[O-])cc1 + hydrogen atom ([H])	115.2

COC(=O)CP(C)C:

bond	radicals formed	bond dissociation enthalpy (kcal/mol)
C-P	[CH2]C(=O)OC + C[P]C	70.8
C-P	COC(=O)C[P]C + methyl radical ([CH3])	75.8
C-O	methyl radical ([CH3]) + CP(C)CC([O])=O	87.0
C-C	CO[C]=O + [CH2]P(C)C	90.0
C-H	COC(=O)[CH]P(C)C + hydrogen atom ([H])	91.2
C-H	[CH2]P(C)CC(=O)OC + hydrogen atom ([H])	98.2
C-H	[CH2]OC(=O)CP(C)C + hydrogen atom ([H])	99.2
C-O	methoxy radical (C[O]) + CP(C)C[C]=O	100.2

C=Cc1ccc(C=C)cc1:

bond	radicals formed	bond dissociation enthalpy (kcal/mol)
C-H	C=[C]c1ccc(C=C)cc1 + hydrogen atom ([H])	101.6
C-H	[CH]=Cc1ccc(C=C)cc1 + hydrogen atom ([H])	111.0
C-H	C=Cc1[c]cc(C=C)cc1 + hydrogen atom ([H])	112.1
C-C	vinyl radical ([CH]=C) + C=Cc1cc[c]cc1	116.4